Reaction energies, calculated (isolated molecules, 298.15 K, from a machine-learned potential, ±0.6 kcal/mol)

reaction: type, reaction enthalpy (kcal/mol)
CC(=O)Nc1cc(C#N)on1 + water (O) → CC(=O)Nc1cc(C(N)=O)on1: addition of water to the C≡N bond, -23.1
OC1CNC1Cl → ClC1C=CN1 + water (O): loss of water, 19.3